## Bond lengths and angles (computed, isolated molecules, atoms numbered as in the SMILES, hydrogens last)

### CC[C@]1(C(F)(F)F)C[C@@H]2[C@@H](C#N)CO[C@H]2C[C@H]1COC

| bond | length (Å) |
| --- | --- |
| C1-C2 | 1.524 |
| C2-C3 | 1.550 |
| C3-C4 | 1.531 |
| C4-F5 | 1.342 |
| C4-F6 | 1.340 |
| C4-F7 | 1.341 |
| C3-C8 | 1.551 |
| C8-C9 | 1.514 |
| C9-C10 | 1.529 |
| C10-C11 | 1.458 |
| C11#N12 | 1.157 |
| C10-C13 | 1.554 |
| C13-O14 | 1.429 |
| O14-C15 | 1.418 |
| C15-C16 | 1.504 |
| C16-C17 | 1.539 |
| C17-C18 | 1.522 |
| C18-O19 | 1.412 |
| O19-C20 | 1.409 |
| C17-C3 | 1.555 |
| C15-C9 | 1.511 |

| angle | value (degrees) |
| --- | --- |
| C1-C2-C3 | 115.7 |
| C2-C3-C4 | 105.6 |
| C2-C3-C8 | 107.9 |
| C2-C3-C17 | 111.6 |
| C4-C3-C8 | 109.1 |
| C4-C3-C17 | 112.3 |
| C8-C3-C17 | 110.1 |
| C3-C4-F5 | 112.2 |
| C3-C4-F6 | 111.4 |
| C3-C4-F7 | 113.7 |
| F5-C4-F6 | 106.5 |
| F5-C4-F7 | 106.0 |
| F6-C4-F7 | 106.5 |
| C3-C8-C9 | 112.6 |

### CC[C@]1(C(F)(F)F)CCC[C@@](Cc2nnon2)(OC)C1

| bond | length (Å) |
| --- | --- |
| C1-C2 | 1.524 |
| C2-C3 | 1.546 |
| C3-C4 | 1.536 |
| C4-F5 | 1.337 |
| C4-F6 | 1.337 |
| C4-F7 | 1.348 |
| C3-C8 | 1.539 |
| C8-C9 | 1.526 |
| C9-C10 | 1.521 |
| C10-C11 | 1.528 |
| C11-C12 | 1.545 |
| C12-C13 | 1.483 |
| C13:N14 | 1.385 |
| N14:N15 | 1.254 |
| N15:O16 | 1.388 |
| O16:N17 | 1.356 |
| C11-O18 | 1.418 |
| O18-C19 | 1.413 |
| C11-C20 | 1.526 |
| C20-C3 | 1.541 |
| N17:C13 | 1.299 |

| angle | value (degrees) |
| --- | --- |
| C1-C2-C3 | 116.8 |
| C2-C3-C4 | 108.2 |
| C2-C3-C8 | 107.5 |
| C2-C3-C20 | 107.9 |
| C4-C3-C8 | 109.4 |
| C4-C3-C20 | 112.8 |
| C8-C3-C20 | 111.0 |
| C3-C4-F5 | 112.7 |
| C3-C4-F6 | 114.3 |
| C3-C4-F7 | 110.5 |
| F5-C4-F6 | 107.0 |
| F5-C4-F7 | 106.6 |
| F6-C4-F7 | 105.3 |
| C3-C8-C9 | 115.1 |